# Enthalpies of homolysis, computed (isolated molecules, 298.15 K, some bonds left out, from a machine-learned potential, ±0.6 kcal/mol)

## C=CCOCOCc1cccs1

| bond | radicals formed | enthalpy of homolysis (kcal/mol) |
| --- | --- | --- |
| C-O | allyl radical ([CH2]C=C) + [O]COCc1cccs1 | 69.2 |
| C-O | C=CCOC[O] + [CH2]c1cccs1 | 69.4 |
| C-H | C=C[CH]OCOCc1cccs1 + hydrogen atom ([H]) | 80.9 |
| C-H | C=CCOCO[CH]c1cccs1 + hydrogen atom ([H]) | 83.2 |
| C-O | C=CC[O] + [CH2]OCc1cccs1 | 89.3 |
| C-O | [CH2]OCC=C + [O]Cc1cccs1 | 90.0 |
| C-C | vinyl radical ([CH]=C) + [CH2]OCOCc1cccs1 | 96.9 |
| C-H | C=CCO[CH]OCc1cccs1 + hydrogen atom ([H]) | 98.0 |
| C-C | [CH2]OCOCC=C + [c]1cccs1 | 104.8 |
| C-H | C=[C]COCOCc1cccs1 + hydrogen atom ([H]) | 109.2 |
| C-H | [CH]=CCOCOCc1cccs1 + hydrogen atom ([H]) | 111.4 |
| C-H | C=CCOCOCc1[c]ccs1 + hydrogen atom ([H]) | 115.1 |
| C-H | C=CCOCOCc1c[c]cs1 + hydrogen atom ([H]) | 115.3 |
| C-H | C=CCOCOCc1cc[c]s1 + hydrogen atom ([H]) | 117.5 |

## COC(=O)c1ccc(OC(C)=O)o1

| bond | radicals formed | enthalpy of homolysis (kcal/mol) |
| --- | --- | --- |
| C-O | COC(=O)c1ccc([O])o1 + acetyl radical (C[C]=O) | 56.3 |
| C-O | methyl radical ([CH3]) + CC(=O)Oc1ccc(C([O])=O)o1 | 88.4 |
| C-C | COC(=O)c1ccc(O[C]=O)o1 + methyl radical ([CH3]) | 96.0 |
| C-H | [CH2]C(=O)Oc1ccc(C(=O)OC)o1 + hydrogen atom ([H]) | 98.1 |
| C-O | methoxy radical (C[O]) + CC(=O)Oc1ccc([C]=O)o1 | 99.1 |
| C-H | [CH2]OC(=O)c1ccc(OC(C)=O)o1 + hydrogen atom ([H]) | 99.2 |
| C-O | COC(=O)c1cc[c]o1 + CC([O])=O | 106.4 |
| C-C | CO[C]=O + CC(=O)Oc1cc[c]o1 | 115.2 |
| C-H | COC(=O)c1[c]cc(OC(C)=O)o1 + hydrogen atom ([H]) | 120.6 |
| C-H | COC(=O)c1c[c]c(OC(C)=O)o1 + hydrogen atom ([H]) | 121.2 |

## C#Cc1ccc2ccc(NC(C)=O)cc2n1

| bond | radicals formed | enthalpy of homolysis (kcal/mol) |
| --- | --- | --- |
| C-N | C#Cc1ccc2ccc([NH])cc2n1 + acetyl radical (C[C]=O) | 82.7 |
| C-C | C#Cc1ccc2ccc(N[C]=O)cc2n1 + methyl radical ([CH3]) | 88.2 |
| N-H | C#Cc1ccc2ccc([N]C(C)=O)cc2n1 + hydrogen atom ([H]) | 96.6 |
| C-H | C#Cc1ccc2ccc(NC([CH2])=O)cc2n1 + hydrogen atom ([H]) | 97.9 |
| C-N | C#Cc1ccc2cc[c]cc2n1 + CC([NH])=O | 110.2 |
| C-H | C#Cc1c[c]c2ccc(NC(C)=O)cc2n1 + hydrogen atom ([H]) | 112.7 |
| C-H | C#Cc1ccc2[c]cc(NC(C)=O)cc2n1 + hydrogen atom ([H]) | 113.0 |
| C-H | C#Cc1ccc2c[c]c(NC(C)=O)cc2n1 + hydrogen atom ([H]) | 113.3 |
| C-H | C#Cc1[c]cc2ccc(NC(C)=O)cc2n1 + hydrogen atom ([H]) | 114.2 |
| C-H | C#Cc1ccc2ccc(NC(C)=O)[c]c2n1 + hydrogen atom ([H]) | 115.6 |
| C-C | [C]#C + CC(=O)Nc1ccc2cc[c]nc2c1 | 132.1 |

## Cc1cccc(C(=O)CC(F)(F)F)c1

| bond | radicals formed | enthalpy of homolysis (kcal/mol) |
| --- | --- | --- |
| C-C | Cc1cccc([C]=O)c1 + [CH2]C(F)(F)F | 83.3 |
| C-H | [CH2]c1cccc(C(=O)CC(F)(F)F)c1 + hydrogen atom ([H]) | 90.3 |
| C-C | [CH2]C(=O)c1cccc(C)c1 + F[C](F)F | 92.0 |
| C-H | Cc1cccc(C(=O)[CH]C(F)(F)F)c1 + hydrogen atom ([H]) | 98.4 |
| C-C | Cc1c[c]ccc1 + O=[C]CC(F)(F)F | 98.4 |
| C-C | methyl radical ([CH3]) + O=C(CC(F)(F)F)c1c[c]ccc1 | 103.8 |
| C-H | Cc1[c]c(C(=O)CC(F)(F)F)ccc1 + hydrogen atom ([H]) | 111.6 |
| C-H | Cc1cc[c]c(C(=O)CC(F)(F)F)c1 + hydrogen atom ([H]) | 111.9 |
| C-H | Cc1[c]ccc(C(=O)CC(F)(F)F)c1 + hydrogen atom ([H]) | 112.8 |
| C-H | Cc1c[c]cc(C(=O)CC(F)(F)F)c1 + hydrogen atom ([H]) | 113.0 |
| C-F | Cc1cccc(C(=O)C[C](F)F)c1 + fluorine atom ([F]) | 126.6 |

## CC(=O)NC1CCC(S)C1

| bond | radicals formed | enthalpy of homolysis (kcal/mol) |
| --- | --- | --- |
| C-S | CC(=O)NC1C[CH]CC1 + sulfanyl radical ([SH]) | 72.6 |
| S-H | CC(=O)NC1CCC([S])C1 + hydrogen atom ([H]) | 87.3 |
| C-C | methyl radical ([CH3]) + O=[C]NC1CCC(S)C1 | 88.4 |
| C-H | CC(=O)NC1CC[C](S)C1 + hydrogen atom ([H]) | 92.1 |
| C-H | CC(=O)N[C]1CCC(S)C1 + hydrogen atom ([H]) | 93.0 |
| C-N | CC([NH])=O + SC1C[CH]CC1 | 94.4 |
| C-N | acetyl radical (C[C]=O) + [NH]C1CCC(S)C1 | 97.2 |
| C-H | CC(=O)NC1[CH]CC(S)C1 + hydrogen atom ([H]) | 97.4 |
| C-H | CC(=O)NC1[CH]C(S)CC1 + hydrogen atom ([H]) | 97.9 |
| C-H | CC(=O)NC1C[CH]C(S)C1 + hydrogen atom ([H]) | 97.9 |
| C-H | [CH2]C(=O)NC1CCC(S)C1 + hydrogen atom ([H]) | 99.5 |
| N-H | CC(=O)[N]C1CCC(S)C1 + hydrogen atom ([H]) | 107.9 |

## CCC1CC(C(=O)OC)CO1

| bond | radicals formed | enthalpy of homolysis (kcal/mol) |
| --- | --- | --- |
| C-C | ethyl radical ([CH2]C) + COC(=O)C1C[CH]OC1 | 86.3 |
| C-O | CCC1CC(C([O])=O)CO1 + methyl radical ([CH3]) | 87.9 |
| C-H | CCC1C[C](C(=O)OC)CO1 + hydrogen atom ([H]) | 90.7 |
| C-C | methyl radical ([CH3]) + [CH2]C1CC(C(=O)OC)CO1 | 90.9 |
| C-C | CCC1C[CH]CO1 + CO[C]=O | 91.5 |
| C-H | CC[C]1CC(C(=O)OC)CO1 + hydrogen atom ([H]) | 93.8 |
| C-H | CCC1CC(C(=O)OC)[CH]O1 + hydrogen atom ([H]) | 94.1 |
| C-H | [CH2]OC(=O)C1COC(CC)C1 + hydrogen atom ([H]) | 99.5 |
| C-H | C[CH]C1CC(C(=O)OC)CO1 + hydrogen atom ([H]) | 99.8 |
| C-H | CCC1[CH]C(C(=O)OC)CO1 + hydrogen atom ([H]) | 100.1 |
| C-O | CCC1CC([C]=O)CO1 + methoxy radical (C[O]) | 100.7 |
| C-H | [CH2]CC1CC(C(=O)OC)CO1 + hydrogen atom ([H]) | 101.7 |

## CC1CCC1OCCOC1(C(=O)O)CCCN1C

| bond | radicals formed | enthalpy of homolysis (kcal/mol) |
| --- | --- | --- |
| C-O | CC1CCC1OCC[O] + CN1CCC[C]1C(=O)O | 70.1 |
| C-N | CC1CCC1OCCOC1(C(=O)O)CCC[N]1 + methyl radical ([CH3]) | 81.2 |
| C-O | [CH2]COC1CCC1C + CN1CCCC1([O])C(=O)O | 82.4 |
| C-O | CC1CCC1[O] + [CH2]COC1(C(=O)O)CCCN1C | 84.1 |
| C-C | [CH2]OC1CCC1C + [CH2]OC1(C(=O)O)CCCN1C | 84.6 |
| C-C | CC1CCC1OCCO[C]1CCCN1C + O=[C]O | 87.3 |
| C-O | CC1[CH]CC1 + CN1CCCC1(OCC[O])C(=O)O | 90.8 |
| C-C | methyl radical ([CH3]) + CN1CCCC1(OCCOC1[CH]CC1)C(=O)O | 92.3 |
| C-H | CC1CCC1OCCOC1(C(=O)O)CC[CH]N1C + hydrogen atom ([H]) | 93.7 |
| C-H | [CH2]N1CCCC1(OCCOC1CCC1C)C(=O)O + hydrogen atom ([H]) | 93.8 |
| C-H | CC1CCC1OC[CH]OC1(C(=O)O)CCCN1C + hydrogen atom ([H]) | 96.0 |
| C-H | CC1CCC1O[CH]COC1(C(=O)O)CCCN1C + hydrogen atom ([H]) | 97.0 |
| C-H | C[C]1CCC1OCCOC1(C(=O)O)CCCN1C + hydrogen atom ([H]) | 98.0 |
| C-H | CC1CC[C]1OCCOC1(C(=O)O)CCCN1C + hydrogen atom ([H]) | 99.3 |
| C-H | CC1CCC1OCCOC1(C(=O)O)C[CH]CN1C + hydrogen atom ([H]) | 100.7 |
| C-H | [CH2]C1CCC1OCCOC1(C(=O)O)CCCN1C + hydrogen atom ([H]) | 101.0 |
| C-H | CC1CCC1OCCOC1(C(=O)O)[CH]CCN1C + hydrogen atom ([H]) | 101.1 |
| C-H | CC1C[CH]C1OCCOC1(C(=O)O)CCCN1C + hydrogen atom ([H]) | 101.9 |
| C-H | CC1[CH]CC1OCCOC1(C(=O)O)CCCN1C + hydrogen atom ([H]) | 101.9 |
| C-O | CC1CCC1OCCOC1([C]=O)CCCN1C + hydroxyl radical ([OH]) | 109.3 |

## N#CC1=NNCC1

| bond | radicals formed | enthalpy of homolysis (kcal/mol) |
| --- | --- | --- |
| C-H | N#CC1=NNC[CH]1 + hydrogen atom ([H]) | 82.2 |
| N-H | N#CC1=N[N]CC1 + hydrogen atom ([H]) | 86.8 |
| C-H | N#CC1=NN[CH]C1 + hydrogen atom ([H]) | 88.4 |
| C-C | [C]#N + [C]1=NNCC1 | 131.9 |